**Computed bond lengths and angles of CC(=O)NCCCCC(N)=O (isolated molecules, atoms numbered as in the SMILES, hydrogens last)**

{"bond": "C1-C2", "length_angstrom": 1.510}
{"bond": "C2=O3", "length_angstrom": 1.222}
{"bond": "C2-N4", "length_angstrom": 1.355}
{"bond": "N4-C5", "length_angstrom": 1.446}
{"bond": "C5-C6", "length_angstrom": 1.526}
{"bond": "C6-C7", "length_angstrom": 1.526}
{"bond": "C7-C8", "length_angstrom": 1.525}
{"bond": "C8-C9", "length_angstrom": 1.515}
{"bond": "C9-N10", "length_angstrom": 1.356}
{"bond": "C9=O11", "length_angstrom": 1.220}

{"angle": "C1-C2-O3", "value_degrees": 121.8}
{"angle": "C1-C2-N4", "value_degrees": 115.5}
{"angle": "O3-C2-N4", "value_degrees": 122.7}
{"angle": "C2-N4-C5", "value_degrees": 121.0}
{"angle": "N4-C5-C6", "value_degrees": 112.9}
{"angle": "C5-C6-C7", "value_degrees": 114.9}
{"angle": "C6-C7-C8", "value_degrees": 114.5}
{"angle": "C7-C8-C9", "value_degrees": 114.0}
{"angle": "C8-C9-N10", "value_degrees": 115.4}
{"angle": "C8-C9-O11", "value_degrees": 123.1}
{"angle": "N10-C9-O11", "value_degrees": 121.5}